## Conformers of c1cc(S[C@H]2CC[C@H]3CC[C@@H]4CNCN[C@@H]4[C@H]32)c2nncnc2c1, calculated (gas phase, atoms numbered as in the SMILES, hydrogens last, ±0.4 kJ/mol)

conformer: shape | energy above the lowest (kJ/mol)
1: C2-C3-S4-C5 -7°; C3-S4-C5-C6 171° | 0.00
2: C2-C3-S4-C5 -59°; C3-S4-C5-C6 -175° | 2.98
3: C2-C3-S4-C5 -125°; C3-S4-C5-C6 58° | 3.97
4: C2-C3-S4-C5 65°; C3-S4-C5-C6 -63° | 4.50
5: C2-C3-S4-C5 -123°; C3-S4-C5-C6 62° | 5.13